**Vibrations (computed, isolated molecules, harmonic)**

O=C1C[C@@H]([N+](=O)[O-])CCN1, C5H8N2O3:

Frequencies (harmonic, cm-1): 48, 75, 126, 213, 291, 339, 386, 440, 463, 514, 594, 644, 655, 708, 779, 810, 877, 897, 954, 971, 1018, 1077, 1130, 1136, 1200, 1246, 1269, 1336, 1339, 1363, 1378, 1394, 1408, 1421, 1454, 1486, 1503, 1536, 1611, 1768, 3024, 3064, 3067, 3100, 3125, 3128, 3142, 3608
Zero-point energy: 3.912 eV
Entropy at 298.15 K (vibrations below 60 cm^-1 counted as 60): 386.9 J/(mol K)
Rotational constants (GHz): 2.326, 1.135, 0.978

C#CN[C@@H]1CCN[C@@H](C(=O)OC)C1, C9H14N2O2:

Frequencies (harmonic, cm-1): 36, 49, 68, 103, 148, 156, 174, 216, 278, 301, 330, 350, 366, 398, 449, 466, 480, 496, 536, 585, 629, 665, 704, 796, 810, 853, 859, 908, 936, 974, 1001, 1034, 1073, 1087, 1118, 1151, 1167, 1180, 1185, 1212, 1220, 1240, 1270, 1281, 1314, 1338, 1350, 1367, 1388, 1412, 1413, 1474, 1476, 1483, 1497, 1501, 1508, 1508, 1523, 1784, 2193, 2963, 2993, 3034, 3043, 3066, 3068, 3087, 3094, 3132, 3149, 3182, 3475, 3537, 3561
Zero-point energy: 6.215 eV
Entropy at 298.15 K (vibrations below 60 cm^-1 counted as 60): 475.6 J/(mol K)
Rotational constants (GHz): 0.985, 0.661, 0.446

CCC=C=CCc1ccc(C#N)cc1, C13H13N:

Frequencies (harmonic, cm-1): 5, 32, 42, 75, 102, 142, 151, 182, 225, 281, 298, 332, 363, 407, 422, 485, 532, 548, 570, 625, 656, 678, 722, 759, 803, 833, 843, 854, 872, 899, 924, 974, 989, 1002, 1041, 1050, 1100, 1105, 1126, 1157, 1190, 1198, 1218, 1233, 1292, 1296, 1319, 1331, 1348, 1370, 1417, 1443, 1459, 1488, 1493, 1502, 1507, 1546, 1613, 1659, 2024, 2280, 3030, 3044, 3046, 3060, 3103, 3118, 3126, 3139, 3140, 3181, 3183, 3208, 3209
Zero-point energy: 6.014 eV
Entropy at 298.15 K (vibrations below 60 cm^-1 counted as 60): 492.4 J/(mol K)
Rotational constants (GHz): 1.425, 0.303, 0.261

CN(CCN)[C@@H]1C[C@@]2(CNC(C)(C)C)CCSC[C@H]2N1, C15H32N4S:

Frequencies (harmonic, cm-1): 19, 29, 39, 48, 52, 91, 106, 118, 132, 167, 176, 204, 214, 222, 233, 246, 265, 276, 283, 296, 305, 315, 334, 344, 348, 374, 394, 410, 441, 447, 460, 479, 490, 533, 583, 608, 634, 662, 682, 725, 754, 764, 778, 783, 797, 832, 885, 894, 908, 927, 938, 939, 945, 948, 953, 959, 963, 996, 1016, 1044, 1049, 1051, 1059, 1074, 1086, 1102, 1108, 1130, 1139, 1147, 1152, 1158, 1169, 1195, 1236, 1237, 1249, 1252, 1258, 1271, 1275, 1285, 1305, 1309, 1316, 1325, 1329, 1350, 1364, 1373, 1385, 1393, 1396, 1398, 1404, 1408, 1410, 1423, 1425, 1458, 1462, 1472, 1475, 1478, 1481, 1484, 1490, 1490, 1492, 1497, 1499, 1504, 1508, 1515, 1519, 1524, 1528, 1670, 2935, 2952, 2957, 2959, 3015, 3025, 3028, 3031, 3038, 3038, 3041, 3042, 3050, 3067, 3072, 3075, 3077, 3091, 3099, 3104, 3105, 3106, 3109, 3113, 3114, 3121, 3122, 3126, 3482, 3504, 3532, 3560
Zero-point energy: 12.897 eV
Entropy at 298.15 K (vibrations below 60 cm^-1 counted as 60): 645.2 J/(mol K)
Rotational constants (GHz): 0.362, 0.196, 0.147